Geometry, calculated (gas phase, Å, at the energy minimum)

CC(=O)N[C@H]1CCCCCS1, C8H15NOS:

Rotational constants (GHz): 1.886, 0.543, 0.465

26
CC(=O)N[C@H]1CCCCCS1
H -2.591 1.348 -0.656
H -0.423 1.866 -0.114
N 1.614 0.462 0.809
C -1.905 -2.047 -1.047
O 1.312 2.496 1.740
H -2.478 -2.419 -0.196
H -3.437 -0.660 -1.572
H -2.130 -2.702 -1.893
H 3.898 1.936 2.349
C -0.556 0.797 -0.280
H 0.208 -1.678 -1.445
C -2.359 -0.636 -1.401
H -0.053 0.564 -1.221
H -0.190 0.505 1.804
H -2.420 0.157 0.612
H 3.810 2.728 0.782
C 3.567 1.815 1.320
S 0.017 -1.677 0.962
H -1.905 -0.344 -2.353
C 0.199 0.124 0.859
C -0.423 -2.189 -0.719
C -2.043 0.449 -0.372
C 2.069 1.638 1.317
H -0.139 -3.241 -0.736
H 2.263 -0.270 0.585
H 4.096 0.979 0.867

C[Si](C)(C)[C@H]1CC[C@](CCO)(C(=O)N[C@H]2CC[C@@H](B(O)O)C2)[C@H]1N, C16H33BN2O4Si:

Rotational constants (GHz): 0.471, 0.110, 0.100

57
C[Si](C)(C)[C@H]1CC[C@](CCO)(C(=O)N[C@H]2CC[C@@H](B(O)O)C2)[C@H]1N
H -4.331 2.740 1.758
O 5.305 -1.240 0.089
C -4.635 -0.319 0.784
C 0.017 2.317 -0.011
H 3.075 1.568 2.529
H 1.221 -3.585 -2.302
H 0.520 -3.394 -0.164
O 1.356 0.218 -1.222
H -1.382 1.332 3.058
H 2.722 -1.642 0.713
C -4.573 1.163 -1.896
H 5.881 -3.944 -1.358
H -4.302 -0.311 1.822
Si -3.967 1.169 -0.125
H -1.894 0.202 -0.891
H 3.563 -4.022 -0.973
C -4.558 2.743 0.693
C -1.333 2.275 -0.760
C 0.650 -0.092 -0.265
H 4.563 -0.694 0.373
H -1.888 3.200 -0.598
C 0.130 0.971 0.716
H 0.813 -1.880 -2.504
H -0.152 -1.527 0.882
N 0.364 -1.377 0.033
H -5.662 1.214 -1.941
H -5.639 2.837 0.574
H 1.195 0.010 2.347
C 1.134 -2.536 -0.432
H 0.025 3.119 0.731
H -1.182 2.182 -1.834
C 3.548 -2.936 -0.818
H -4.180 2.020 -2.447
H 2.434 2.567 1.230
H 3.098 -1.219 -2.075
H 2.817 0.775 -0.160
H -5.726 -0.327 0.778
C -2.088 1.037 -0.207
O 3.259 0.748 0.700
N -1.879 1.509 2.195
B 5.020 -2.411 -0.527
C 1.104 1.007 1.904
H -4.107 3.630 0.245
H 0.682 1.665 2.669
H 0.855 2.480 -0.682
H 2.517 -3.347 1.077
H -1.784 2.497 1.993
H -4.297 -1.249 0.322
H -1.536 -0.338 1.387
C 2.514 -2.615 0.268
H 3.349 -2.699 -2.999
H -4.259 0.259 -2.421
C 1.432 -2.575 -1.945
C -1.358 0.700 1.099
O 6.119 -3.121 -0.934
C 2.930 -2.295 -2.078
C 2.503 1.542 1.603

C[Si](C)(C)[C@H]1CC[C@](CCO)(C(=O)N[C@H]2CC[C@@H](B(O)O)C2)[C@@H]1N, C16H33BN2O4Si:

Rotational constants (GHz): 0.249, 0.124, 0.095

57
C[Si](C)(C)[C@H]1CC[C@](CCO)(C(=O)N[C@H]2CC[C@@H](B(O)O)C2)[C@@H]1N
N 0.933 -1.143 -0.305
H -4.698 3.548 -0.186
C -1.475 1.176 -0.137
H -0.506 1.217 0.379
H -0.862 -2.632 -3.332
H 0.051 0.207 -3.924
C -0.670 -0.230 -1.949
B 3.647 -2.849 3.520
H -2.164 4.988 1.017
C 3.522 -0.563 2.326
Si -2.527 2.591 0.522
O 1.682 0.241 -1.914
C -4.006 2.814 -0.603
H 4.508 -0.141 2.144
C 2.207 -1.209 0.379
H 2.386 -3.360 0.748
H 0.588 2.193 -1.764
H -1.721 -0.687 0.987
N -0.376 2.350 -2.040
C 0.747 -0.359 -1.394
H 1.428 -2.467 1.935
H -3.177 -0.182 0.174
O 4.886 -3.074 4.053
H 1.543 0.204 1.843
H -4.558 1.882 -0.738
C -1.183 1.217 -1.642
H 2.797 0.855 0.791
O -0.262 -2.020 -5.220
H -3.698 3.170 -1.587
H -0.358 2.421 -3.049
C -1.551 4.175 0.625
H -2.600 -1.133 -1.842
C -3.118 2.126 2.239
H 4.894 -3.474 4.923
C -0.201 -1.899 -3.805
H 0.133 -1.533 0.159
H -2.273 1.966 2.912
H -3.718 1.215 2.233
H 2.584 -3.579 5.021
H -3.730 2.923 2.664
C 3.557 -2.117 2.136
C -2.092 -0.227 0.069
C 2.476 -0.036 1.326
O 2.480 -3.182 4.156
H -1.635 -0.321 -3.861
H 0.817 -2.071 -3.445
H -2.136 1.296 -2.179
H 2.984 -1.244 -0.386
H -1.182 4.454 -0.361
C -1.725 -1.049 -1.196
C 2.315 -2.420 1.294
H -0.689 4.059 1.285
H 0.089 -2.877 -5.465
H 3.244 -0.286 3.344
C -0.637 -0.494 -3.450
H 4.443 -2.359 1.546
H -1.415 -2.071 -0.975

C[Si](C)(C)[C@H]1CC[C@](CCO)(C(=O)N[C@@H]2CC[C@H](B(O)O)C2)[C@@H]1N, C16H33BN2O4Si:

Rotational constants (GHz): 0.528, 0.084, 0.081

57
C[Si](C)(C)[C@H]1CC[C@](CCO)(C(=O)N[C@@H]2CC[C@H](B(O)O)C2)[C@@H]1N
H 4.379 -2.943 2.838
C 3.499 -2.507 2.361
C 3.172 -5.015 0.666
H 0.080 -3.746 -0.003
C -3.940 3.319 -1.843
O -6.052 2.292 -0.906
H 3.091 -5.433 -0.339
O -6.221 4.332 -2.177
H 5.768 -3.016 0.109
H 2.040 0.490 -1.834
H 0.857 2.517 1.231
C -1.928 2.187 -1.109
C 1.511 1.028 2.253
H 1.834 -2.806 -1.249
H 1.753 0.889 3.307
H 2.456 1.055 1.702
N 2.085 -0.516 -1.729
H -1.218 2.678 -1.776
C -3.253 1.942 -1.818
Si 3.342 -3.153 0.610
C -3.261 4.132 -0.682
H -0.755 -1.680 -0.950
H -3.127 1.515 -2.812
C 1.840 -0.879 -0.341
H 0.542 -2.953 1.488
H -3.843 1.238 -1.224
H 4.815 -3.086 -1.377
H -3.714 3.823 -2.783
C 1.821 -2.428 -0.221
H 2.285 -5.315 1.225
H -2.701 4.968 -1.098
C 0.657 -0.157 1.808
H -2.853 2.580 0.777
H 3.617 -1.422 2.387
N -1.309 0.957 -0.656
H -1.909 0.192 -0.402
C -2.318 3.147 0.011
H 2.634 -2.768 2.974
H -0.330 -0.039 2.262
O 0.766 1.824 -0.560
H -6.997 2.360 -0.768
O 0.851 2.276 2.164
B -5.495 3.301 -1.646
C 4.852 -2.665 -0.371
H -3.981 4.555 0.019
H -1.325 -1.587 0.726
H 1.099 -1.058 2.239
H 1.375 -0.918 -2.329
C 0.468 -2.814 0.408
H 2.656 -0.435 0.234
C 0.486 -0.406 0.291
H -1.460 3.622 0.482
C -0.434 -1.621 0.095
H 4.916 -1.581 -0.476
H 4.038 -5.472 1.148
H -7.159 4.320 -1.982
C -0.001 0.879 -0.352